**Vibrations, calculated (gas phase, harmonic)**

**C[C@@]1(C(F)F)C[C@H]2CCN[C@H]2N(B(O)O)C1, C9H17BF2N2O2**

Harmonic vibrations (cm^-1): 50, 54, 88, 100, 110, 159, 182, 220, 224, 264, 279, 298, 332, 335, 353, 391, 398, 428, 495, 504, 511, 563, 603, 644, 647, 673, 682, 784, 812, 838, 855, 864, 912, 930, 949, 950, 1004, 1006, 1014, 1027, 1032, 1078, 1085, 1100, 1109, 1128, 1154, 1162, 1183, 1203, 1232, 1244, 1254, 1263, 1300, 1312, 1314, 1334, 1342, 1350, 1371, 1382, 1388, 1401, 1405, 1420, 1432, 1440, 1452, 1494, 1498, 1501, 1504, 1509, 1516, 1523, 2961, 3010, 3028, 3034, 3056, 3061, 3076, 3083, 3095, 3110, 3111, 3119, 3128, 3129, 3455, 3622, 3885
Zero-point energy: 735 kJ/mol
Entropy at 298.15 K (vibrations below 60 cm^-1 counted as 60): 506.9 J/(mol K)
Rotational constants (GHz): 0.712, 0.433, 0.310

**c1nncc2c1C[C@@H]1CCN[C@@H]21, C9H11N3**

Harmonic vibrations (cm^-1): 80, 128, 146, 211, 267, 333, 390, 442, 478, 505, 557, 606, 648, 698, 768, 806, 832, 850, 890, 905, 921, 933, 955, 966, 1021, 1041, 1072, 1080, 1122, 1133, 1150, 1164, 1197, 1203, 1238, 1255, 1284, 1288, 1288, 1305, 1339, 1352, 1372, 1403, 1422, 1432, 1488, 1504, 1505, 1531, 1577, 1634, 2897, 3019, 3036, 3045, 3057, 3088, 3113, 3122, 3183, 3192, 3554
Zero-point energy: 509 kJ/mol
Entropy at 298.15 K (vibrations below 60 cm^-1 counted as 60): 390.1 J/(mol K)
Rotational constants (GHz): 2.417, 0.683, 0.549

**c1nncc2c1C[C@@H]1CCN[C@H]21, C9H11N3**

Harmonic vibrations (cm^-1): 29, 104, 161, 239, 280, 372, 412, 448, 500, 543, 597, 620, 651, 755, 783, 815, 826, 863, 871, 899, 908, 936, 951, 965, 984, 997, 1021, 1072, 1102, 1122, 1167, 1173, 1181, 1205, 1226, 1234, 1251, 1290, 1296, 1299, 1336, 1342, 1358, 1369, 1377, 1465, 1485, 1496, 1500, 1512, 1618, 1625, 3048, 3049, 3052, 3077, 3086, 3098, 3106, 3124, 3181, 3194, 3514
Zero-point energy: 509 kJ/mol
Entropy at 298.15 K (vibrations below 60 cm^-1 counted as 60): 389.4 J/(mol K)
Rotational constants (GHz): 1.995, 0.800, 0.657

**O/N=C(\CC(F)(F)F)[C@@H]1CO1, C5H6F3NO2**

Harmonic vibrations (cm^-1): 34, 78, 109, 140, 192, 227, 244, 357, 379, 401, 443, 454, 541, 549, 572, 616, 708, 833, 850, 859, 916, 944, 1001, 1020, 1106, 1126, 1167, 1178, 1182, 1268, 1284, 1295, 1333, 1379, 1399, 1467, 1479, 1539, 1700, 3090, 3129, 3149, 3172, 3229, 3842
Zero-point energy: 311 kJ/mol
Entropy at 298.15 K (vibrations below 60 cm^-1 counted as 60): 420.2 J/(mol K)
Rotational constants (GHz): 1.411, 0.940, 0.658

**NC(=O)/C=C\[C@@H](C=O)CC(=O)O, C7H9NO4**

Harmonic vibrations (cm^-1): 41, 59, 67, 84, 106, 148, 165, 201, 255, 326, 355, 392, 458, 506, 524, 535, 586, 621, 669, 697, 710, 749, 812, 826, 899, 918, 928, 1006, 1042, 1083, 1124, 1144, 1179, 1208, 1267, 1286, 1304, 1350, 1373, 1413, 1438, 1445, 1460, 1646, 1686, 1751, 1776, 1798, 2957, 3064, 3068, 3110, 3134, 3192, 3530, 3695, 3767
Zero-point energy: 424 kJ/mol
Entropy at 298.15 K (vibrations below 60 cm^-1 counted as 60): 466.0 J/(mol K)
Rotational constants (GHz): 1.104, 0.671, 0.468